# Isomers (computed, isolated molecules, 298.15 K, machine-learned potential, ±0.9 kJ/mol)

## C13H25NO2

isomer: ΔH relative to the lowest isomer listed (kJ/mol)
- C[C@]12CCCCC[C@@H]1CCC[C@@]2(CO)NO: 0.0
- C[C@]12CCCCC[C@@H]1CCC[C@]2(CO)NO: 12.6
- C[C@]12CCCCC[C@H]1CCC[C@@]2(CO)NO: 12.9
- C[C@]12CCCCC[C@H]1CCC[C@]2(CO)NO: 13.9

## C4H9BO4

- COC[C@H]1O[C@@H]1B(O)O: 0.0
- COC[C@H]1O[C@H]1B(O)O: 4.0